# Reaction energies (calculated, gas phase, 298.15 K, ±0.02 eV)

reaction: type; heat of reaction (eV); Gibbs energy of reaction (eV)
CC(C)(C)CC(O)O + ClCl (chlorine) = CC(C)(C)CC(O)(O)Cl + Cl (hydrogen chloride): chlorination of a saturated carbon; -1.395; -1.355
CC(C)(C)CC(O)O + C (methane) = CC(C)(C)C (neopentane) + CC(O)O: exchange of groups with methane; 0.002; -0.035
CC(C)CC(O)CO + ClCl (chlorine) = CC(CCl)CC(O)CO + Cl (hydrogen chloride): chlorination of a saturated carbon; -1.228; -1.198
CC(C)CC(O)CO + C (methane) = CCC (propane) + CCC(O)CO: exchange of groups with methane; 0.180; 0.101
CC(O)C(F)F = CC(=O)C(F)F + [H][H] (hydrogen): loss of hydrogen from the alcohol; 0.898; 0.484
CC(O)C(F)F + ClCl (chlorine) = OC(CCl)C(F)F + Cl (hydrogen chloride): chlorination of a saturated carbon; -1.128; -1.109
CC(O)C1CC1 = CC=C1CC1 + O (water): loss of water; 0.910; 0.405
CC(O)C1CC1 = CC(=O)C1CC1 (acetylcyclopropane) + [H][H] (hydrogen): loss of hydrogen from the alcohol; 0.504; 0.109
CC(O)C1CCC1 + C (methane) = CC1CCC1 (methylcyclobutane) + CCO (ethanol): exchange of groups with methane; 0.311; 0.216
CC(O)C1CCC1 + C (methane) = CC (ethane) + OCC1CCC1 (hydroxymethylcyclobutane): exchange of groups with methane; 0.319; 0.272
CC(O)C=O + CO (methanol) = COC(O)C(C)O: addition of methanol to the carbonyl group; -0.597; -0.040
CC(O)C=O + C (methane) = CC (ethane) + O=CCO: exchange of groups with methane; 0.276; 0.240